Heats of reaction, computed (isolated molecules, 298.15 K, ±0.9 kcal/mol)

{"reaction": "C#Cc1cccc(C(=O)NCOC(C)=O)c1 + C = C#Cc1cccc(C(=O)NCOC=O)c1 + CC", "reaction_enthalpy_kcal_per_mol": 10.5, "gibbs_energy_of_reaction_kcal_per_mol": 10.0}
{"reaction": "C#Cc1cccc(C(=O)NCOC(C)=O)c1 + [H][H] = C=Cc1cccc(C(=O)NCOC(C)=O)c1", "reaction_enthalpy_kcal_per_mol": -41.2, "gibbs_energy_of_reaction_kcal_per_mol": -32.5}
{"reaction": "C#Cc1cccc(C(=O)NCSC)c1 + C = C#C + CSCNC(=O)c1cccc(C)c1", "reaction_enthalpy_kcal_per_mol": 7.6, "gibbs_energy_of_reaction_kcal_per_mol": 6.9}
{"reaction": "C#Cc1cccc(C(=O)NCSC)c1 + O[N+](=O)[O-] = C#Cc1cccc(C(=O)NCSC)c1[N+](=O)[O-] + O", "reaction_enthalpy_kcal_per_mol": -22.6, "gibbs_energy_of_reaction_kcal_per_mol": -21.0}